Enthalpies of isomers (computed, isolated molecules, 298.15 K):

**C8H10N2O2 (±2 kJ/mol)**

isomer: relative enthalpy (kJ/mol)
O=[N+]([O-])c1c[nH]c2c1CCCC2: 202
OCc1cnc2c(n1)CCCO2: 0

**C8H9NO (±1.9 kJ/mol)**

C#CC[C@@H]1C=C1NC(C)=O: 322
C[C@@H](C=O)c1ccncc1: 4
CCc1cnccc1C=O: 0
N[C@@H]1O[C@@H]1c1ccccc1: 59

**C2H2Cl2O (±1 kJ/mol)**

O=C(Cl)CCl: 0
O=CC(Cl)Cl: 54

**C6H11BO4S (±0.9 kJ/mol)**

OB(O)[C@@H]1CO[C@H]2SCOC[C@@H]21: 28
OB(O)[C@@H]1CO[C@H]2SCOC[C@H]21: 5
OB(O)[C@@H]1CO[C@@H]2SCOC[C@H]21: 22
OB(O)[C@@H]1CO[C@@H]2SCOC[C@@H]21: 0

**C17H17NO4S2 (±4 kJ/mol)**

CSc1cc(S(=O)(=O)c2ccc(C(=O)O)c3c2CCCC3)ccn1: 68
CC(=O)N[C@@H]1OC[C@H](SCc2ccc(C(=O)O)c3ccccc23)S1: 0

**C10H11F3OS (±3 kJ/mol)**

CSC[C@@H](O)c1ccc(C(F)(F)F)cc1: 0
OC[C@@H](CS)c1ccc(C(F)(F)F)cc1: 6